## Reaction enthalpies from bond strengths, computed (gas phase, 298.15 K, bond dissociation enthalpies in kcal/mol, from a machine-learned potential, ±0.5 kcal/mol)

O=C(O)C=C(O)CCl + bromine, BrBr → O=C(O)Br + OC(=CBr)CCl; broken C-C in O=C(O)C=C(O)CCl 116.4, Br-Br in bromine, BrBr 46.0; formed C-Br in O=C(O)Br 68.8, C-Br in OC(=CBr)CCl 84.0; ΔH 162.4 - 152.8 = 9.6 kcal/mol